## Computed geometry (gas phase, Å, at the energy minimum)

26
C10H12O3S
C -0.15 -0.23 -2.48
C 0.26 -2.78 1.59
C -0.25 -0.33 2.66
H 1.45 1.05 2.74
O -0.73 0.23 3.85
C -0.27 2.53 -2.80
O 0.22 0.01 -0.17
H -0.51 -0.34 -4.58
C -0.43 1.69 -3.90
H -1.06 -0.57 1.96
H 0.63 -3.80 1.70
H 0.84 -2.25 0.83
H 1.73 1.35 0.34
H -0.80 -2.78 1.34
C 0.78 0.54 2.06
S 0.47 -1.97 3.17
C 0.96 0.70 0.75
C -0.04 1.99 -1.54
H -0.32 3.60 -2.92
H -1.16 -0.50 4.33
C -0.38 0.31 -3.73
H 0.05 2.64 -0.68
H -0.10 -1.30 -2.33
C 0.02 0.61 -1.39
H -0.61 2.11 -4.88
O -0.59 -2.50 4.08

Structure: C[S@](=O)[C@@H](O)/C=C\Oc1ccccc1